Conformers, calculated (gas phase, atoms numbered as in the SMILES, hydrogens last, ±0.1 kcal/mol)

**C=Cc1cc(OC)c(S(C)(=O)=O)cc1B(O)O**

conformer: shape | energy above the lowest (kcal/mol)
- 1: C1-C2-C3-C4 -30°; C4-C5-O6-C7 7°; C5-C8-S9-C10 -64°; C13-C14-B15-O16 27°; C14-B15-O16-H29 6° | 0.00
- 2: C1-C2-C3-C4 -32°; C4-C5-O6-C7 -6°; C5-C8-S9-C10 64°; C13-C14-B15-O16 -1°; C14-B15-O16-H29 -180° | 2.82
- 3: C1-C2-C3-C4 143°; C4-C5-O6-C7 -6°; C5-C8-S9-C10 65°; C13-C14-B15-O16 137°; C14-B15-O16-H29 7° | 2.97

**OC1CCCSCCC1**

- 1: H10-O1-C2-C3 58° | 0.00
- 2: H10-O1-C2-C3 177° | 1.10
- 3: H10-O1-C2-C3 175° | 1.38
- 4: H10-O1-C2-C3 65° | 1.46
- 5: H10-O1-C2-C3 57° | 3.20